Geometry, computed (isolated molecules, Å, at the energy minimum)

**CO[C@@H]1N[C@H](N)O[C@@](S)([N+](=O)[O-])[C@H]1[C@H](Br)O[C@H]1CCCC[C@@H]1S, C12H22BrN3O5S2**

45
CO[C@@H]1N[C@H](N)O[C@@](S)([N+](=O)[O-])[C@H]1[C@H](Br)O[C@H]1CCCC[C@@H]1S
H -2.32 -0.96 1.32
H 3.63 0.91 1.35
N -2.56 1.64 1.84
O -3.36 1.09 -0.29
H 1.16 -2.65 -1.16
H 3.62 -2.73 -1.23
H 1.14 -1.30 -2.29
H -2.52 0.47 4.04
C 3.08 -2.20 -2.02
H 4.59 0.89 -1.64
C 3.89 -0.99 -2.47
H -2.39 2.41 2.48
S -3.26 -1.37 -1.12
C 1.71 -1.77 -1.50
C -1.63 -0.32 0.77
C -1.64 -0.12 3.80
H -1.96 -1.09 3.42
H 2.35 -1.28 0.50
N -1.41 0.64 -1.57
O 0.61 -0.26 0.11
C -1.31 0.90 1.65
H 4.87 -1.30 -2.82
C -3.07 2.20 0.62
H 3.38 -0.50 -3.31
O -1.04 -0.10 -2.46
N -4.26 2.90 0.91
H -4.96 2.27 1.28
H 2.12 0.96 -1.55
H -3.68 -0.80 -2.26
C -0.40 -1.13 0.38
C 1.86 -0.78 -0.35
O -1.04 1.79 -1.41
H 2.95 -2.90 -2.84
O -0.78 0.56 2.90
H -1.05 -0.28 4.70
H 4.62 -0.46 -0.51
H -4.63 3.35 0.08
S 2.85 1.66 0.55
Br 0.07 -2.43 1.82
H -0.53 1.50 1.18
C 2.68 0.43 -0.77
C 4.04 0.00 -1.32
H -2.38 2.85 0.10
C -2.43 0.11 -0.49
H -0.62 -1.81 -0.44

Rotational constants (GHz): 0.247, 0.149, 0.137

**CC(=O)ONC(=O)N[C@@H]1CO1, C5H8N2O4**

19
CC(=O)ONC(=O)N[C@@H]1CO1
C -2.36 1.56 -1.63
C 1.99 -0.41 1.38
H -1.61 2.29 -1.32
O 2.61 0.84 1.12
C 2.22 0.53 2.47
C -1.72 0.22 -1.76
H -2.76 1.85 -2.60
O -1.50 -0.32 -0.52
H 1.39 1.11 2.84
H -3.15 1.54 -0.88
C 0.45 -1.57 -0.06
O 1.23 -2.44 -0.38
H 3.04 0.37 3.16
O -1.42 -0.35 -2.77
N 0.69 -0.60 0.86
H 0.01 0.13 0.98
N -0.86 -1.59 -0.58
H 2.61 -1.28 1.25
H -0.85 -1.89 -1.55

Rotational constants (GHz): 1.849, 0.620, 0.514

**CS(=O)(=O)N1CCN(C#N)CC1, C6H11N3O2S**

23
CS(=O)(=O)N1CCN(C#N)CC1
H 1.52 -1.53 0.32
O -0.33 -2.85 1.09
C 1.97 0.58 0.48
H -0.73 -2.29 -1.61
C -1.63 -2.11 -1.02
H -1.04 0.91 -0.83
S -1.17 -1.78 0.65
H -0.44 2.93 0.44
H -2.19 -1.27 -1.41
N -0.23 -0.43 0.60
H -1.86 0.85 0.76
H 0.08 1.94 1.82
C -0.01 1.97 0.74
C 1.45 2.25 -1.11
H 2.95 0.55 0.01
C 1.10 -0.58 0.00
O -2.35 -1.42 1.36
H 1.05 -0.56 -1.09
N 1.56 2.61 -2.21
N 1.34 1.87 0.18
H 2.09 0.53 1.56
C -0.89 0.83 0.26
H -2.25 -3.01 -1.01

Rotational constants (GHz): 1.832, 0.505, 0.496

**CN(c1cnc(CS[C@@H]2C[C@@H]3CCCNC[C@H]3C2)s1)[C@@H](O)P(C)C, C17H30N3OPS2**

54
CN(c1cnc(CS[C@@H]2C[C@@H]3CCCNC[C@H]3C2)s1)[C@@H](O)P(C)C
H -0.46 -0.78 3.03
C -0.63 2.54 -2.36
C -1.34 1.84 2.07
C 2.05 -5.00 1.40
H 0.33 -3.20 2.54
C 0.97 4.00 -4.10
N -2.33 1.08 1.73
H 1.38 -1.84 4.28
C 2.38 -3.76 2.23
C 0.56 -0.50 2.75
H 1.30 -5.59 1.92
H -2.40 5.03 -2.74
H -3.41 0.59 -0.03
C 1.50 -4.72 -0.00
C -2.93 1.68 -2.39
H 2.56 -1.21 3.12
C -1.81 2.03 -0.32
H -0.42 -4.55 -0.67
H -0.45 0.95 -3.49
H -0.20 -0.24 0.70
H -0.62 2.88 3.80
S 0.90 1.11 3.51
C 1.28 -2.72 2.26
N -1.89 2.39 -1.67
H 0.20 -2.30 -1.02
C 1.53 -1.57 3.23
C -2.61 1.17 0.38
H -0.94 -2.42 0.33
H -2.95 2.04 -3.42
S -0.67 2.76 0.76
H 1.42 4.40 -3.19
C -0.75 1.86 3.43
H 0.07 3.02 -1.68
O -0.01 1.30 -2.71
C 1.09 -2.02 0.90
H -3.89 1.89 -1.94
H 2.20 -4.10 -0.58
H 1.50 0.13 0.91
H -1.32 5.97 -3.77
H 1.43 -5.68 -0.53
N 0.16 -4.15 0.06
C 0.07 -2.70 -0.00
H -0.76 5.39 -2.19
C 0.71 -0.55 1.22
H 2.95 -5.62 1.31
H 1.09 4.72 -4.90
H -2.77 0.60 -2.39
H -1.43 1.33 4.09
H 3.29 -3.28 1.83
P -0.80 3.61 -3.88
C -1.37 5.15 -3.06
H 2.62 -4.08 3.24
H 2.06 -2.02 0.39
H 1.51 3.09 -4.38

Rotational constants (GHz): 0.273, 0.106, 0.088